Reaction energies (calculated, isolated molecules, 298.15 K, ±0.4 to 1 kcal/mol)

reaction: type | heat of reaction (kcal/mol)
CCCCCCC(=O)O + CO ⇌ CCCCCCC(=O)OC + O: esterification with methanol | -5.2
C=CC(F)Cl + O ⇌ OCCC(F)Cl: addition of water to the C=C bond | -11.2
FC(F)C1C=C1c1ccc(Cl)cc1 + O[N+](=O)[O-] ⇌ O=[N+]([O-])c1cc(C2=CC2C(F)F)ccc1Cl + O: nitration of the aromatic ring with nitric acid | -22.2
CC(=O)OCNS(=O)(=O)CCN + O ⇌ CC(=O)O + NCCS(=O)(=O)NCO: hydrolysis of the C(=O)-O bond | 1.0
COc1c[nH]nc1Cl + ClCl ⇌ ClCOc1c[nH]nc1Cl + Cl: chlorination of a saturated carbon | -30.7
O=C(CO)Nc1cccc(O)c1 + ClCl ⇌ O=C(CO)Nc1cc(O)ccc1Cl + Cl: chlorination of the aromatic ring | -29.6
CCCOC1Cc2c(C=NO)c(CN)cc(OC)c21 + ClCl ⇌ CCCOC1Cc2c(C=NO)c(C(N)Cl)cc(OC)c21 + Cl: chlorination of a saturated carbon | -32.1
CC(=O)c1cc(Cl)no1 + O ⇌ CC(O)(O)c1cc(Cl)no1: hydration of the carbonyl group | -4.0
CC(=O)Nc1cc(C#N)c(C=O)o1 + O ⇌ CC(=O)O + N#Cc1cc(N)oc1C=O: hydrolysis of the C(=O)-N bond | 0.5
C=C(C)CNC(=O)C(N)P(C)C + Cl ⇌ CP(C)C(N)C(=O)NCC(C)(C)Cl: addition of hydrogen chloride to the C=C bond | -19.9
CC(C)(C)c1ncncc1S(=O)(=O)Nc1ccccc1 + C ⇌ CC(C)C + Cc1ncncc1S(=O)(=O)Nc1ccccc1: exchange of groups with methane | -2.4
CC(=O)NC(C)F + ClCl ⇌ CC(=O)NC(F)CCl + Cl: chlorination of a saturated carbon | -24.7